Computed vibrations of C[Si](C)(C)[C@H]1C[C@H]1Oc1cncc(CCc2ccccc2)c1, C19H25NOSi (gas phase, harmonic)

Harmonic vibrations (cm^-1): 9, 26, 31, 43, 51, 60, 94, 107, 126, 133, 156, 162, 172, 182, 190, 207, 219, 226, 230, 263, 296, 306, 352, 357, 379, 410, 432, 478, 498, 524, 538, 566, 589, 618, 628, 642, 662, 679, 700, 703, 711, 724, 731, 761, 768, 777, 778, 797, 857, 861, 861, 866, 871, 877, 902, 918, 931, 941, 963, 965, 984, 987, 1004, 1018, 1019, 1035, 1044, 1050, 1059, 1065, 1098, 1135, 1150, 1172, 1176, 1186, 1198, 1201, 1229, 1232, 1240, 1273, 1286, 1289, 1296, 1311, 1321, 1329, 1346, 1353, 1370, 1379, 1402, 1452, 1455, 1458, 1466, 1469, 1471, 1474, 1487, 1488, 1491, 1495, 1504, 1533, 1616, 1632, 1650, 1654, 3023, 3024, 3030, 3038, 3043, 3082, 3095, 3102, 3106, 3107, 3109, 3114, 3116, 3124, 3142, 3147, 3152, 3163, 3169, 3182, 3184, 3193, 3202, 3204, 3236
Zero-point energy: 10.726 eV
Entropy at 298.15 K (vibrations below 60 cm^-1 counted as 60): 661.7 J/(mol K)
Rotational constants (GHz): 0.365, 0.213, 0.163